# Computed bond strengths (gas phase, 298.15 K, ±2 kJ/mol)

## C1NC2CNC2CS1

bond: radicals formed; bond dissociation enthalpy (kJ/mol)
C-H: C1N[C]2CNC2CS1 + [H]; 404.5
N-H: C1[N]C2CNC2CS1 + [H]; 397.2
N-H: C1NC2C[N]C2CS1 + [H]; 391.9
C-H: [CH]1NC2CSCNC12 + [H]; 389.2
C-H: C1NC2CN[C]2CS1 + [H]; 382.5
C-H: [CH]1NC2CNC2CS1 + [H]; 376.9
C-H: [CH]1SCNC2CNC12 + [H]; 374.3

## C1NC2CNCC2CS1

C-H: C1NC2CNC[C]2CS1 + [H]; 399.9
N-H: C1[N]C2CNCC2CS1 + [H]; 391.7
C-H: C1N[C]2CNCC2CS1 + [H]; 389.3
C-H: [CH]1SCNC2CNCC12 + [H]; 385.9
N-H: C1NC2C[N]CC2CS1 + [H]; 384.7
C-H: [CH]1NC2CNCC2CS1 + [H]; 379.9
C-H: [CH]1NCC2NCSCC12 + [H]; 379.1
C-H: [CH]1NCC2CSCNC12 + [H]; 376.6